Tautomeric equilibria, computed (isolated molecules, 298.15 K, machine-learned potential, ±0.3 kcal/mol)

tautomer A: tautomer B | ΔH (A to B) (kcal/mol) | ΔG (A to B) (kcal/mol)
OCOC=C(O)O: O=C(O)COCO | -23.5 | -23.5
OC=COCC(F)(F)F: O=CCOCC(F)(F)F | -5.3 | -5.0
OC=COCF: O=CCOCF | -5.4 | -5.7